## Computed conformers (isolated molecules, atoms numbered as in the SMILES, hydrogens last, ±0.1 kcal/mol)

### C#C[C@@H]1NC(=O)[C@@H]1CCl

| conformer | shape | relative energy (kcal/mol) |
| --- | --- | --- |
| 1 | C5-C7-C8-Cl9 -178° | 0.00 |
| 2 | C5-C7-C8-Cl9 79° | 2.08 |
| 3 | C5-C7-C8-Cl9 -38° | 2.37 |

### O=C1[C@@H](CCO)CC[C@@H]1C(F)F

| conformer | shape | relative energy (kcal/mol) |
| --- | --- | --- |
| 1 | C2-C3-C4-C5 -70°; C3-C4-C5-O6 81°; C4-C5-O6-H18 -54°; C8-C9-C10-F11 64°; hydrogen bond O6-H···O1 1.89 Å | 0.00 |
| 2 | C2-C3-C4-C5 -91°; C3-C4-C5-O6 49°; C4-C5-O6-H18 28°; C8-C9-C10-F11 -53°; hydrogen bond O6-H···O1 1.99 Å | 0.65 |
| 3 | C2-C3-C4-C5 66°; C3-C4-C5-O6 -55°; C4-C5-O6-H18 -59°; C8-C9-C10-F11 64° | 0.88 |
| 4 | C2-C3-C4-C5 -48°; C3-C4-C5-O6 -45°; C4-C5-O6-H18 84°; C8-C9-C10-F11 65°; hydrogen bond O6-H···O1 2.17 Å | 0.92 |
| 5 | C2-C3-C4-C5 -163°; C3-C4-C5-O6 -63°; C4-C5-O6-H18 -178°; C8-C9-C10-F11 -54° | 1.17 |

### CNC(=O)CN[N+](=O)[O-]

| conformer | shape | relative energy (kcal/mol) |
| --- | --- | --- |
| 1 | C1-N2-C3-O4 -4°; N2-C3-C5-N6 -150°; C3-C5-N6-N7 64°; C5-N6-N7-O8 25° | 0.00 |
| 2 | C1-N2-C3-O4 -3°; N2-C3-C5-N6 156°; C3-C5-N6-N7 154°; C5-N6-N7-O8 -158° | 0.25 |

### CC(=O)NCOP(=O)(O)O

| conformer | shape | relative energy (kcal/mol) |
| --- | --- | --- |
| 1 | C1-C2-N4-C5 -166°; C2-N4-C5-O6 87°; N4-C5-O6-P7 -54°; C5-O6-P7-O8 72°; O6-P7-O9-H17 78°; hydrogen bond O9-H···O3 1.81 Å | 0.00 |
| 2 | C1-C2-N4-C5 -177°; C2-N4-C5-O6 74°; N4-C5-O6-P7 -119°; C5-O6-P7-O8 -41°; O6-P7-O9-H17 107°; hydrogen bond O10-H···O3 1.76 Å | 0.26 |
| 3 | C1-C2-N4-C5 175°; C2-N4-C5-O6 -70°; N4-C5-O6-P7 132°; C5-O6-P7-O8 64°; O6-P7-O9-H17 -111°; hydrogen bond O10-H···O3 1.71 Å | 0.56 |
| 4 | C1-C2-N4-C5 -177°; C2-N4-C5-O6 73°; N4-C5-O6-P7 -124°; C5-O6-P7-O8 172°; O6-P7-O9-H17 28°; hydrogen bond O9-H···O3 1.70 Å | 0.68 |
| 5 | C1-C2-N4-C5 18°; C2-N4-C5-O6 80°; N4-C5-O6-P7 -140°; C5-O6-P7-O8 48°; O6-P7-O9-H17 160° | 5.99 |

### C(#C[C@@H]1CS[C@@H]2CNC[C@H]12)c1cccc2ccccc12

| conformer | shape | relative energy (kcal/mol) |
| --- | --- | --- |
| 1 | differs in other angles | 0.00 |
| 2 | differs in other angles | 0.13 |
| 3 | differs in other angles | 1.20 |
| 4 | differs in other angles | 1.28 |
| 5 | differs in other angles | 2.97 |

### C(#C[C@@H]1CS[C@H]2CNC[C@@H]12)c1cccc2ccccc12

| conformer | shape | relative energy (kcal/mol) |
| --- | --- | --- |
| 1 | differs in other angles | 0.00 |
| 2 | differs in other angles | 0.58 |
| 3 | differs in other angles | 0.60 |
| 4 | differs in other angles | 1.65 |
| 5 | differs in other angles | 1.67 |